Conformers (calculated, isolated molecules, atoms numbered as in the SMILES, hydrogens last, ±0.4 kJ/mol):

O[C@@H](S)[C@@H]1CO1:

conformer: shape, ΔE (kJ/mol)
1: H7-O1-C2-S3 -71°; O1-C2-S3-H9 80°; O1-C2-C4-C5 24°, 0.0
2: H7-O1-C2-S3 -68°; O1-C2-S3-H9 -62°; O1-C2-C4-C5 30°, 0.2
3: H7-O1-C2-S3 51°; O1-C2-S3-H9 63°; O1-C2-C4-C5 151°, 7.1
4: H7-O1-C2-S3 -76°; O1-C2-S3-H9 166°; O1-C2-C4-C5 33°; hydrogen bond O1-H···O6 2.22 Å, 8.2
5: H7-O1-C2-S3 -176°; O1-C2-S3-H9 63°; O1-C2-C4-C5 135°, 8.6

O[C@@H](S)CCl:

1: H6-O1-C2-S3 -67°; O1-C2-S3-H8 83°; O1-C2-C4-Cl5 -62°, 0.0
2: H6-O1-C2-S3 -60°; O1-C2-S3-H8 -67°; O1-C2-C4-Cl5 -62°, 0.0
3: H6-O1-C2-S3 55°; O1-C2-S3-H8 59°; O1-C2-C4-Cl5 66°, 2.5
4: H6-O1-C2-S3 42°; O1-C2-S3-H8 62°; O1-C2-C4-Cl5 169°, 4.2
5: H6-O1-C2-S3 -41°; O1-C2-S3-H8 -60°; O1-C2-C4-Cl5 170°, 5.5

OC(S)S:

1: H5-O1-C2-S3 59°; O1-C2-S3-H7 58°; O1-C2-S4-H8 -57°, 0.0
2: H5-O1-C2-S3 70°; O1-C2-S3-H7 -169°; O1-C2-S4-H8 -67°, 2.8
3: H5-O1-C2-S3 162°; O1-C2-S3-H7 179°; O1-C2-S4-H8 67°, 9.2
4: H5-O1-C2-S3 167°; O1-C2-S3-H7 -61°; O1-C2-S4-H8 67°, 10.8
5: H5-O1-C2-S3 63°; O1-C2-S3-H7 -166°; O1-C2-S4-H8 165°, 15.6

O[C@@H](S)c1ccco1:

1: H9-O1-C2-S3 -60°; O1-C2-S3-H11 -59°; O1-C2-C4-C5 122°, 0.0
2: H9-O1-C2-S3 39°; O1-C2-S3-H11 67°; O1-C2-C4-C5 -15°, 0.0
3: H9-O1-C2-S3 -49°; O1-C2-S3-H11 -63°; O1-C2-C4-C5 2°, 1.6
4: H9-O1-C2-S3 -64°; O1-C2-S3-H11 91°; O1-C2-C4-C5 119°, 2.6
5: H9-O1-C2-S3 -64°; O1-C2-S3-H11 148°; O1-C2-C4-C5 128°, 5.6

OCC[C@@H](O)S:

1: H7-O1-C2-C3 51°; O1-C2-C3-C4 -75°; C2-C3-C4-O5 57°; C3-C4-O5-H13 172°; C3-C4-S6-H14 -55°; hydrogen bond O1-H···O5 2.02 Å, 0.0
2: H7-O1-C2-C3 -169°; O1-C2-C3-C4 59°; C2-C3-C4-O5 -69°; C3-C4-O5-H13 45°; C3-C4-S6-H14 176°; hydrogen bond O5-H···O1 1.95 Å, 0.6
3: H7-O1-C2-C3 53°; O1-C2-C3-C4 -71°; C2-C3-C4-O5 58°; C3-C4-O5-H13 76°; C3-C4-S6-H14 174°; hydrogen bond O1-H···O5 2.06 Å, 1.7
4: H7-O1-C2-C3 -47°; O1-C2-C3-C4 72°; C2-C3-C4-O5 -58°; C3-C4-O5-H13 172°; C3-C4-S6-H14 -61°; hydrogen bond O1-H···O5 2.02 Å, 3.5
5: H7-O1-C2-C3 177°; O1-C2-C3-C4 -60°; C2-C3-C4-O5 172°; C3-C4-O5-H13 174°; C3-C4-S6-H14 -59°, 5.1

C#CC(CB(O)O)(OC)OC:

1: C2-C3-C4-B5 60°; C3-C4-B5-O6 36°; C4-B5-O6-H15 -2°; C4-B5-O7-H16 -177°; C2-C3-O8-C9 177°; hydrogen bond O6-H···O10 1.96 Å, 0.0
2: C2-C3-C4-B5 -176°; C3-C4-B5-O6 -160°; C4-B5-O6-H15 -178°; C4-B5-O7-H16 -4°; C2-C3-O8-C9 58°; hydrogen bond O7-H···O8 1.98 Å, 2.2
3: C2-C3-C4-B5 -177°; C3-C4-B5-O6 25°; C4-B5-O6-H15 -5°; C4-B5-O7-H16 4°; C2-C3-O8-C9 56°; hydrogen bond O6-H···O8 1.97 Å, 12.9
4: C2-C3-C4-B5 -57°; C3-C4-B5-O6 -4°; C4-B5-O6-H15 180°; C4-B5-O7-H16 -1°; C2-C3-O8-C9 -53°, 25.4
5: C2-C3-C4-B5 77°; C3-C4-B5-O6 119°; C4-B5-O6-H15 180°; C4-B5-O7-H16 178°; C2-C3-O8-C9 60°, 33.8